Bonds broken and formed, computed (gas phase, 298.15 K, bond dissociation enthalpies in kJ/mol, machine-learned potential, ±2 kJ/mol)

CC#CCC(=O)NCF + O → CC#CCC(=O)NO + CF; broken N-C in CC#CCC(=O)NCF 432.6, O-H in O 496.4; formed N-O in CC#CCC(=O)NO 303.1, C-H in CF 422.7; ΔH 929.0 - 725.8 = 203.2 kJ/mol

CC#CCNC(=O)CO + O → CC#CCNO + O=CCO; broken N-C in CC#CCNC(=O)CO 414.5, O-H in O 496.4; formed N-O in CC#CCNO 265.2, C-H in O=CCO 382.7; ΔH 910.9 - 647.9 = 263.0 kJ/mol

CC(=O)CC(=O)NCN + F → CC(=O)CF + NCNC=O; broken C-C in CC(=O)CC(=O)NCN 347.1, F-H in F 570.3; formed C-F in CC(=O)CF 438.0, C-H in NCNC=O 393.4; ΔH 917.4 - 831.4 = 86.0 kJ/mol

CC(=O)CCNC(C)=O + ClCl → CC(=O)CCl + CC(=O)NCCl; broken C-C in CC(=O)CCNC(C)=O 336.5, Cl-Cl in ClCl 242.0; formed C-Cl in CC(=O)CCl 318.9, C-Cl in CC(=O)NCCl 322.6; ΔH 578.5 - 641.5 = -63.0 kJ/mol